## Calculated bonds broken and formed (gas phase, 298.15 K, bond dissociation enthalpies in kcal/mol, from a machine-learned potential, ±0.5 kcal/mol)

CNC(=O)NCC(C)=O + hydrogen bromide (Br) -> CNC(=O)NBr + acetone (CC(C)=O); broken N-C in CNC(=O)NCC(C)=O 86.0, Br-H in hydrogen bromide (Br) 87.2; formed N-Br in CNC(=O)NBr 52.0, C-H in acetone (CC(C)=O) 96.4; ΔH 173.2 - 148.4 = 24.8 kcal/mol

CNC(=O)NCCO + hydrogen sulfide (S) -> CNS + O=CNCCO; broken N-C in CNC(=O)NCCO 94.6, S-H in hydrogen sulfide (S) 90.9; formed N-S in CNS 64.0, C-H in O=CNCCO 95.0; ΔH 185.5 - 159.0 = 26.5 kcal/mol

CNC(=O)NCF + hydrogen peroxide (OO) -> O=C(O)NCF + CNO; broken C-N in CNC(=O)NCF 95.7, O-O in hydrogen peroxide (OO) 50.1; formed C-O in O=C(O)NCF 110.4, N-O in CNO 63.0; ΔH 145.8 - 173.4 = -27.6 kcal/mol

CSCNC(=O)NCF + hydrogen sulfide (S) -> CSCS + NC(=O)NCF; broken C-N in CSCNC(=O)NCF 85.8, S-H in hydrogen sulfide (S) 90.9; formed C-S in CSCS 67.0, N-H in NC(=O)NCF 109.2; ΔH 176.7 - 176.2 = 0.5 kcal/mol